# Calculated conformers of FC(F)CSSCC(F)F (isolated molecules, atoms numbered as in the SMILES, hydrogens last, from a machine-learned potential, ±0.004 eV)

| conformer | shape | ΔE (eV) |
| --- | --- | --- |
| 1 | F1-C2-C4-S5 -175°; C2-C4-S5-S6 72°; C4-S5-S6-C7 86°; S5-S6-C7-C8 72°; S6-C7-C8-F9 -176° | 0.000 |
| 2 | F1-C2-C4-S5 -67°; C2-C4-S5-S6 -73°; C4-S5-S6-C7 -95°; S5-S6-C7-C8 62°; S6-C7-C8-F9 177° | 0.012 |
| 3 | F1-C2-C4-S5 -61°; C2-C4-S5-S6 -68°; C4-S5-S6-C7 111°; S5-S6-C7-C8 -68°; S6-C7-C8-F9 -178° | 0.020 |
| 4 | F1-C2-C4-S5 -175°; C2-C4-S5-S6 72°; C4-S5-S6-C7 89°; S5-S6-C7-C8 83°; S6-C7-C8-F9 -70° | 0.034 |
| 5 | F1-C2-C4-S5 -61°; C2-C4-S5-S6 -161°; C4-S5-S6-C7 87°; S5-S6-C7-C8 74°; S6-C7-C8-F9 69° | 0.078 |